Heats of reaction, calculated (isolated molecules, 298.15 K, from a machine-learned potential, ±4 kJ/mol):

reaction	type	reaction enthalpy (kJ/mol)
O=C(C=C(O)c1ccc(F)cc1)CC(F)(F)F + ClCl = O=C(C=C(O)c1ccc(F)cc1)C(Cl)C(F)(F)F + Cl	chlorination of a saturated carbon	-96
O=C(C=C(O)c1ccc(F)cc1)CC(F)(F)F + ClCl = O=C(C=C(O)c1ccc(F)cc1Cl)CC(F)(F)F + Cl	chlorination of the aromatic ring	-104